Enthalpies of isomers, computed (isolated molecules, 298.15 K)

**C10H13NS (±2 kJ/mol)**

isomer,enthalpy above the lowest of these (kJ/mol)
C(=C\[C@@H]1CCCS1)/c1cc[nH]c1,52.3
CS[C@@H]1NCCc2ccccc21,0.0

**C12H11ClF3N (±1.1 kJ/mol)**

isomer,enthalpy above the lowest of these (kJ/mol)
C=C[C@@H](N/C=C/c1ccc(Cl)cc1)C(F)(F)F,1.1
C=C[C@@H](N/C=C\c1ccc(Cl)cc1)C(F)(F)F,0.0

**C6H10N2O2 (±1.9 kJ/mol)**

isomer,enthalpy above the lowest of these (kJ/mol)
C=C(C)CC(=O)O/N=C\N,204.3
COc1nc(N(C)C)co1,162.3
CC(=O)C[C@@](N)(C#N)CO,83.5
NCN1C[C@@H](C=O)CC1=O,45.5
NC[C@@H]1CC(=O)N(C=O)C1,0.0

**C6H10O3 (±0.8 kJ/mol)**

isomer,enthalpy above the lowest of these (kJ/mol)
C[C@@H]1CO[C@H](C(=O)O)C1,2.0
C[C@@H]1CO[C@@H](C(=O)O)C1,0.0